# Electron affinities of radicals, computed (gas phase, 298.15 K, from a machine-learned potential, ±2 kJ/mol)

radical: anion, electron affinity (kJ/mol)
[C]#Cc1csc(S(C)(=O)=O)n1: [C-]#Cc1csc(S(C)(=O)=O)n1, 357.1
C#Cc1csc(S([CH2])(=O)=O)n1: C#Cc1csc(S([CH2-])(=O)=O)n1, 271.6
[C]#Cc1csc(S)n1: [C-]#Cc1csc(S)n1, 321.6
C#Cc1csc([S])n1: C#Cc1csc([S-])n1, 283.6